**Calculated bond dissociation enthalpy by substituent (gas phase, 298.15 K, from a machine-learned potential, ±2 kJ/mol)**

substituent: molecule | product | bond dissociation enthalpy (kJ/mol)
aminomethyl: CC(=O)CC(C)CCN | CC(=O)[CH]C(C)CCN + [H] | 389
methyl: CCC(C)CC(C)=O | CCC(C)[CH]C(C)=O + [H] | 385
methylthio: CSCC(C)CC(C)=O | CSCC(C)[CH]C(C)=O + [H] | 390
phenyl: CC(=O)CC(C)Cc1ccccc1 | CC(=O)[CH]C(C)Cc1ccccc1 + [H] | 386
nitro: CC(=O)CC(C)C[N+](=O)[O-] | CC(=O)[CH]C(C)C[N+](=O)[O-] + [H] | 391
methylsulfonyl: CC(=O)CC(C)CS(C)(=O)=O | CC(=O)[CH]C(C)CS(C)(=O)=O + [H] | 394
cyclopropyl: CC(=O)CC(C)CC1CC1 | CC(=O)[CH]C(C)CC1CC1 + [H] | 385
hydroxy: CC(=O)CC(C)CO | CC(=O)[CH]C(C)CO + [H] | 385

H: ClCCCCc1ccccc1 | ClCC[CH]Cc1ccccc1 + [H] | 416
chloromethyl: ClCC(Cl)CCCc1ccccc1 | ClCC(Cl)C[CH]Cc1ccccc1 + [H] | 415
2-hydroxyethyl: OCCC(Cl)CCCc1ccccc1 | OCCC(Cl)C[CH]Cc1ccccc1 + [H] | 411
methyl: CC(Cl)CCCc1ccccc1 | CC(Cl)C[CH]Cc1ccccc1 + [H] | 415
carboxymethyl: O=C(O)CC(Cl)CCCc1ccccc1 | O=C(O)CC(Cl)C[CH]Cc1ccccc1 + [H] | 415
allyl: C=CCC(Cl)CCCc1ccccc1 | C=CCC(Cl)C[CH]Cc1ccccc1 + [H] | 415
ethyl: CCC(Cl)CCCc1ccccc1 | CCC(Cl)C[CH]Cc1ccccc1 + [H] | 416

acetoxy: C=CCC(O)COC(C)=O | C=CCC(O)[CH]OC(C)=O + [H] | 418
vinyl: C=CCC(O)CC=C | C=C[CH]C(O)CC=C + [H] | 366
sulfooxy: C=CCC(O)COS(=O)(=O)O | C=CCC(O)[CH]OS(=O)(=O)O + [H] | 424
methoxy: C=CCC(O)COC | C=CCC(O)[CH]OC + [H] | 403
formyl: C=CCC(O)CC=O | C=CCC(O)[CH]C=O + [H] | 388
carboxy: C=CCC(O)CC(=O)O | C=CCC(O)[CH]C(=O)O + [H] | 404
hydroxymethyl: C=CCC(O)CCO | C=CCC(O)[CH]CO + [H] | 420
cyclopropyl: C=CCC(O)CC1CC1 | C=CCC(O)[CH]C1CC1 + [H] | 411